A distorted molecule, computed positions (Å), relaxed positions (Å), forces (eV/Å, ±0.009) and work on the way back, half of force times distance (eV). Atoms in the order of the SMILES, hydrogens last

## CC(=O)/C=C/c1ccccc1

21
positions, relaxed positions, forces, work
C 2.706 -1.531 1.925 2.717 -1.538 1.967 1.760 0.300 2.133 0.053
C 2.767 -0.120 1.419 2.773 -0.134 1.414 0.330 -0.769 -0.321 0.007
O 3.736 0.582 1.573 3.749 0.572 1.594 1.009 0.515 0.494 0.009
C 1.671 0.388 0.656 1.628 0.389 0.646 -3.136 -0.150 -1.398 0.074
C 0.527 -0.327 0.369 0.511 -0.312 0.393 0.433 1.046 0.333 0.008
C -0.683 0.135 -0.371 -0.652 0.147 -0.369 1.850 1.298 -0.060 0.036
C -1.738 -0.723 -0.537 -1.734 -0.724 -0.529 -0.891 0.193 -0.303 -0.003
C -2.889 -0.298 -1.269 -2.858 -0.343 -1.250 0.933 -3.603 1.807 0.113
C -2.942 0.901 -1.797 -2.918 0.919 -1.827 1.051 3.601 -1.342 0.065
C -1.846 1.805 -1.687 -1.847 1.798 -1.673 0.504 0.039 0.633 0.004
C -0.719 1.458 -0.967 -0.725 1.418 -0.952 -1.638 -2.175 0.195 0.050
H 1.908 -1.590 2.676 1.901 -1.633 2.683 0.109 -0.276 -0.260 0.005
H 2.580 -2.253 1.155 2.551 -2.262 1.171 -0.319 -0.502 -0.623 0.002
H 3.702 -1.735 2.452 3.659 -1.751 2.464 -1.469 0.245 -0.731 0.025
H 1.751 1.402 0.283 1.761 1.403 0.291 0.238 -0.054 0.121 0.002
H 0.432 -1.320 0.776 0.436 -1.323 0.776 0.066 -0.272 0.018 0.001
H -1.711 -1.709 -0.081 -1.688 -1.708 -0.082 -0.008 0.136 -0.172 0.000
H -3.664 -1.035 -1.391 -3.684 -1.031 -1.363 -0.335 0.114 -0.046 0.003
H -3.755 1.263 -2.367 -3.788 1.220 -2.392 -0.934 -0.005 -0.422 0.021
H -1.850 2.808 -2.104 -1.888 2.782 -2.118 -0.410 -0.282 -0.132 0.012
H 0.068 2.142 -0.830 0.096 2.112 -0.843 0.859 0.598 0.076 0.003

Sum of the work: 0.490 eV. Energy above the relaxed shape: 0.489 eV